**Proton affinities, calculated (gas phase, 298.15 K, machine-learned potential, ±2 kJ/mol)**

**COC(=O)C(C)CCBr**

| ion formed | atom | proton affinity (kJ/mol) |
| --- | --- | --- |
| COC(=[OH+])C(C)CCBr | O | 851 |
| C[OH+]C(=O)C(C)CCBr | O | 781 |

**COC(=O)C(C)CCC#N**

| ion formed | atom | proton affinity (kJ/mol) |
| --- | --- | --- |
| COC(=[OH+])C(C)CCC#N | O | 847 |
| COC(=O)C(C)CCC#[NH+] | N | 811 |
| C[OH+]C(=O)C(C)CCC#N | O | 786 |

**COC(=O)C(C)CCC(=O)O**

| ion formed | atom | proton affinity (kJ/mol) |
| --- | --- | --- |
| COC(=[OH+])C(C)CCC(=O)O | O | 901 |

**COC(=O)C(C)CCC(C)=O**

| ion formed | atom | proton affinity (kJ/mol) |
| --- | --- | --- |
| COC(=[OH+])C(C)CCC(C)=O | O | 912 |
| COC(=O)C(C)CCC(C)=[OH+] | O | 908 |

**COC(=O)C(C)CCC(C)C**

| ion formed | atom | proton affinity (kJ/mol) |
| --- | --- | --- |
| COC(=[OH+])C(C)CCC(C)C | O | 850 |
| C[OH+]C(=O)C(C)CCC(C)C | O | 775 |

**COC(=O)C(C)CCCl**

| ion formed | atom | proton affinity (kJ/mol) |
| --- | --- | --- |
| COC(=[OH+])C(C)CCCl | O | 840 |
| C[OH+]C(=O)C(C)CCCl | O | 776 |

**COC(=O)C(C)CCF**

| ion formed | atom | proton affinity (kJ/mol) |
| --- | --- | --- |
| COC(=[OH+])C(C)CCF | O | 863 |
| C[OH+]C(=O)C(C)CCF | O | 790 |

**COC(=O)C(C)CCN(C)C**

| ion formed | atom | proton affinity (kJ/mol) |
| --- | --- | --- |
| COC(=O)C(C)CC[NH+](C)C | N | 1005 |

**COC(=O)C(C)CCNC(C)=O**

| ion formed | atom | proton affinity (kJ/mol) |
| --- | --- | --- |
| COC(=O)C(C)CCNC(C)=[OH+] | O | 945 |
| COC(=[OH+])C(C)CCNC(C)=O | O | 920 |

**COC(=O)C(C)CCOC(C)=O**

| ion formed | atom | proton affinity (kJ/mol) |
| --- | --- | --- |
| COC(=[OH+])C(C)CCOC(C)=O | O | 913 |
| COC(=O)C(C)CCOC(C)=[OH+] | O | 869 |